Distorted molecules: calculated positions (Å) and forces (eV/Å, ±0.009); atoms in the order of the SMILES, hydrogens last

# NCCCCCCO

Energy above the relaxed shape: 4.630 eV

| atom | x (Å) | y (Å) | z (Å) | Fx (eV/Å) | Fy (eV/Å) | Fz (eV/Å) |
| --- | --- | --- | --- | --- | --- | --- |
| N1 | -1.754 | 1.100 | -0.115 | -1.235 | -1.922 | 2.656 |
| C2 | -1.254 | 1.080 | 1.449 | 4.715 | -4.108 | -8.959 |
| C3 | -0.710 | -0.298 | 1.736 | -1.646 | 1.638 | 8.195 |
| C4 | 0.116 | -0.987 | 0.836 | -0.266 | -1.586 | -5.186 |
| C5 | 1.277 | -0.090 | 0.257 | -0.506 | -5.625 | 1.302 |
| C6 | 1.856 | -0.668 | -0.971 | -3.572 | 6.661 | -4.297 |
| C7 | 0.684 | -0.398 | -2.098 | 6.154 | 0.263 | -4.229 |
| O8 | 0.179 | 0.870 | -2.332 | -3.381 | 0.375 | 5.724 |
| H9 | -2.207 | 1.983 | -0.250 | -0.050 | 0.749 | -0.124 |
| H10 | -2.596 | 0.443 | -0.091 | 1.471 | 0.890 | -0.339 |
| H11 | -1.881 | 1.489 | 1.990 | -6.651 | 2.719 | 5.566 |
| H12 | -0.537 | 1.808 | 1.369 | 2.419 | 1.406 | -0.032 |
| H13 | -1.573 | -0.898 | 2.156 | 0.765 | 0.206 | -0.827 |
| H14 | -0.112 | -0.124 | 2.787 | -1.085 | -0.222 | -1.985 |
| H15 | -0.698 | -1.066 | -0.015 | 1.888 | -0.720 | 0.733 |
| H16 | 0.413 | -2.083 | 1.132 | -0.388 | 2.341 | -0.436 |
| H17 | 1.086 | 0.903 | 0.239 | -0.395 | 2.845 | -0.007 |
| H18 | 2.072 | -0.441 | 0.808 | 1.877 | 0.867 | 2.981 |
| H19 | 2.047 | -1.642 | -0.976 | 1.025 | -3.904 | 0.249 |
| H20 | 2.674 | 0.009 | -1.282 | 0.054 | -0.867 | 0.134 |
| H21 | 0.074 | -1.206 | -2.078 | -2.851 | -1.976 | 0.468 |
| H22 | 1.140 | -0.463 | -3.164 | 0.199 | -1.123 | 1.588 |
| H23 | -0.468 | 0.898 | -1.422 | 1.460 | 1.094 | -3.178 |

# C=C/C=C(/Cl)C(=O)Cc1ccccc1

Energy above the relaxed shape: 0.363 eV

| atom | x (Å) | y (Å) | z (Å) | Fx (eV/Å) | Fy (eV/Å) | Fz (eV/Å) |
| --- | --- | --- | --- | --- | --- | --- |
| C1 | 1.078 | 4.209 | 0.349 | -0.471 | -2.455 | -1.450 |
| C2 | 0.862 | 3.020 | -0.320 | 0.180 | 1.033 | 0.674 |
| C3 | -0.504 | 2.490 | -0.486 | 2.158 | -0.894 | -0.766 |
| C4 | -0.791 | 1.322 | -1.119 | -0.828 | 1.035 | 0.710 |
| Cl5 | -2.490 | 0.897 | -1.183 | 0.208 | -0.142 | -0.068 |
| C6 | 0.155 | 0.387 | -1.745 | 1.351 | -0.040 | -1.314 |
| O7 | 1.225 | 0.799 | -2.209 | -1.210 | -0.518 | 0.699 |
| C8 | -0.200 | -1.097 | -1.793 | 0.526 | 1.340 | 1.233 |
| C9 | -0.184 | -1.573 | -0.364 | -0.537 | -1.267 | 0.917 |
| C10 | 1.016 | -1.587 | 0.373 | 0.059 | 0.856 | -1.527 |
| C11 | 1.038 | -2.082 | 1.654 | 0.426 | 0.197 | 0.352 |
| C12 | -0.103 | -2.592 | 2.230 | -0.469 | -0.644 | 0.989 |
| C13 | -1.308 | -2.655 | 1.521 | 0.820 | 0.538 | 0.336 |
| C14 | -1.363 | -2.116 | 0.245 | 2.477 | 0.207 | 0.178 |
| H15 | 0.239 | 4.737 | 0.735 | -0.316 | 0.505 | 0.305 |
| H16 | 2.070 | 4.584 | 0.438 | 0.397 | 0.324 | 0.202 |
| H17 | 1.709 | 2.453 | -0.736 | -0.643 | 0.384 | 0.245 |
| H18 | -1.279 | 3.067 | -0.069 | -0.937 | 0.495 | 0.407 |
| H19 | -1.149 | -1.247 | -2.220 | -1.261 | -0.109 | -0.489 |
| H20 | 0.526 | -1.571 | -2.403 | 0.767 | -0.452 | -0.384 |
| H21 | 1.939 | -1.162 | -0.087 | -0.845 | -0.440 | 0.413 |
| H22 | 1.959 | -2.025 | 2.208 | 0.091 | -0.136 | 0.166 |
| H23 | -0.058 | -2.971 | 3.266 | -0.074 | 0.217 | -0.701 |
| H24 | -2.159 | -3.067 | 2.028 | -0.369 | -0.115 | -0.161 |
| H25 | -2.237 | -2.191 | -0.309 | -1.500 | 0.082 | -0.964 |